# Computed geometry and vibrations (isolated molecules, Å, at the energy minimum)

## O=S(=O)(N[C@@H]1O[C@@H]2NCC[C@H]12)[C@H]1C[C@@H]2CCNC[C@@H]2S1, C12H21N3O3S2

Harmonic vibrations (cm^-1): 25, 27, 40, 67, 84, 112, 147, 160, 163, 193, 208, 250, 265, 281, 305, 332, 369, 388, 434, 440, 456, 487, 502, 522, 531, 563, 595, 606, 617, 647, 665, 707, 727, 777, 792, 820, 827, 854, 874, 877, 885, 899, 909, 916, 943, 950, 961, 979, 983, 986, 1013, 1017, 1043, 1073, 1074, 1099, 1106, 1121, 1143, 1165, 1176, 1183, 1196, 1208, 1214, 1223, 1226, 1254, 1262, 1273, 1280, 1284, 1297, 1303, 1318, 1328, 1335, 1343, 1344, 1353, 1356, 1360, 1376, 1401, 1404, 1410, 1419, 1456, 1480, 1485, 1488, 1496, 1498, 1500, 1507, 1529, 2983, 3022, 3024, 3025, 3029, 3047, 3056, 3075, 3076, 3089, 3089, 3092, 3101, 3106, 3109, 3124, 3126, 3143, 3510, 3565, 3568
Zero-point energy: 912 kJ/mol
Entropy at 298.15 K (vibrations below 60 cm^-1 counted as 60): 569.1 J/(mol K)
Rotational constants (GHz): 0.538, 0.181, 0.152

41
O=S(=O)(N[C@@H]1O[C@@H]2NCC[C@H]12)[C@H]1C[C@@H]2CCNC[C@@H]2S1
O 2.82 1.97 -0.18
S 1.81 1.32 -0.94
O 1.99 1.00 -2.32
N 0.48 2.30 -0.89
C 0.01 2.78 0.37
O -0.84 1.86 1.09
C -1.86 2.90 1.28
N -3.11 2.66 0.65
C -2.89 2.73 -0.79
C -1.95 3.93 -0.90
C -1.09 3.85 0.36
C 1.32 -0.15 -0.05
C 0.18 -0.89 -0.74
C 0.36 -2.38 -0.45
C -0.04 -2.74 0.98
C 0.45 -4.13 1.36
N 1.90 -4.29 1.20
C 2.31 -4.01 -0.16
C 1.84 -2.66 -0.72
S 2.74 -1.28 0.07
H -0.23 1.99 -1.54
H 0.89 3.04 0.96
H -1.97 3.12 2.34
H -3.58 1.82 0.97
H -3.83 2.88 -1.31
H -2.42 1.82 -1.19
H -1.36 3.94 -1.82
H -2.53 4.85 -0.87
H -0.78 4.82 0.75
H 1.05 0.21 0.95
H 0.25 -0.72 -1.82
H -0.78 -0.51 -0.38
H -0.24 -2.97 -1.15
H -1.13 -2.67 1.07
H 0.38 -2.01 1.68
H -0.03 -4.88 0.73
H 0.19 -4.36 2.39
H 2.37 -3.65 1.83
H 3.39 -4.09 -0.23
H 1.89 -4.79 -0.80
H 2.03 -2.62 -1.79

## O=S(=O)(N[C@@H]1O[C@@H]2NCC[C@H]12)[C@H]1C[C@@H]2CCNC[C@H]2S1, C12H21N3O3S2

Harmonic vibrations (cm^-1): 15, 31, 41, 60, 94, 108, 137, 174, 189, 204, 232, 257, 268, 282, 319, 330, 338, 382, 394, 429, 445, 450, 481, 489, 508, 520, 544, 579, 603, 611, 645, 722, 753, 778, 782, 797, 825, 858, 880, 886, 889, 903, 911, 925, 939, 959, 965, 988, 991, 998, 1011, 1022, 1069, 1072, 1095, 1113, 1130, 1133, 1140, 1151, 1166, 1173, 1180, 1197, 1205, 1210, 1223, 1242, 1262, 1275, 1278, 1291, 1298, 1306, 1324, 1328, 1335, 1335, 1349, 1355, 1361, 1368, 1389, 1391, 1397, 1410, 1413, 1454, 1480, 1488, 1492, 1495, 1496, 1501, 1502, 1530, 2979, 3012, 3015, 3021, 3028, 3044, 3063, 3074, 3077, 3085, 3095, 3098, 3105, 3110, 3118, 3122, 3124, 3141, 3518, 3564, 3595
Zero-point energy: 911 kJ/mol
Entropy at 298.15 K (vibrations below 60 cm^-1 counted as 60): 568.8 J/(mol K)
Rotational constants (GHz): 0.348, 0.293, 0.200

41
O=S(=O)(N[C@@H]1O[C@@H]2NCC[C@H]12)[C@H]1C[C@@H]2CCNC[C@H]2S1
O -3.17 1.47 -1.60
S -2.95 0.44 -0.63
O -4.03 -0.12 0.11
N -1.88 1.02 0.44
C -1.03 2.15 0.21
O 0.34 1.84 -0.13
C 0.84 2.72 0.92
N 1.56 2.09 1.97
C 0.59 1.28 2.72
C -0.61 2.22 2.79
C -0.58 2.95 1.44
C -2.17 -0.93 -1.48
C -0.86 -0.57 -2.19
C 0.28 -1.08 -1.32
C 1.66 -1.12 -1.94
C 2.63 -1.71 -0.91
N 2.22 -3.00 -0.35
C 0.86 -2.98 0.18
C -0.13 -2.47 -0.87
S -1.84 -2.28 -0.28
H -1.67 0.39 1.20
H -1.50 2.74 -0.57
H 1.41 3.54 0.48
H 2.38 1.59 1.66
H 0.34 0.35 2.20
H 0.99 1.02 3.70
H -1.55 1.70 2.97
H -0.46 2.94 3.59
H -0.96 3.97 1.49
H -2.95 -1.24 -2.17
H -0.85 -1.08 -3.16
H -0.80 0.50 -2.37
H 0.33 -0.45 -0.43
H 1.99 -0.12 -2.22
H 1.66 -1.74 -2.84
H 2.72 -1.01 -0.08
H 3.63 -1.83 -1.33
H 2.30 -3.72 -1.05
H 0.60 -3.99 0.52
H 0.83 -2.32 1.05
H -0.13 -3.16 -1.72

## O=S(=O)(N[C@@H]1OC[C@@H]2CC[C@@]2(Cl)O1)c1cnc(C(F)F)cn1, C11H12ClF2N3O4S

Harmonic vibrations (cm^-1): 6, 18, 23, 44, 60, 74, 110, 143, 157, 190, 203, 206, 226, 230, 262, 281, 322, 352, 364, 394, 404, 420, 433, 450, 480, 513, 537, 566, 574, 594, 598, 619, 633, 640, 667, 721, 753, 802, 807, 846, 876, 907, 935, 945, 954, 969, 972, 998, 1021, 1045, 1053, 1101, 1106, 1129, 1131, 1147, 1158, 1182, 1194, 1205, 1221, 1229, 1230, 1239, 1258, 1259, 1277, 1311, 1321, 1344, 1364, 1381, 1383, 1392, 1407, 1424, 1431, 1480, 1485, 1501, 1503, 1519, 1593, 1618, 3033, 3059, 3082, 3087, 3103, 3133, 3133, 3164, 3173, 3201, 3219, 3558
Zero-point energy: 645 kJ/mol
Entropy at 298.15 K (vibrations below 60 cm^-1 counted as 60): 601.1 J/(mol K)
Rotational constants (GHz): 0.362, 0.152, 0.122

34
O=S(=O)(N[C@@H]1OC[C@@H]2CC[C@@]2(Cl)O1)c1cnc(C(F)F)cn1
O 2.38 1.83 1.44
S 1.49 1.06 2.25
O 1.62 0.98 3.66
N 1.52 -0.46 1.68
C 1.55 -0.67 0.26
O 0.31 -0.31 -0.29
C 0.20 -0.41 -1.73
C 1.19 -1.47 -2.13
C 1.24 -2.61 -3.18
C 1.98 -3.45 -2.08
C 1.29 -2.53 -1.06
Cl -0.33 -3.26 -0.69
O 1.85 -2.07 0.11
C -0.15 1.66 1.90
C -0.35 2.84 1.20
N -1.59 3.27 0.95
C -2.58 2.52 1.40
C -3.98 3.00 1.11
F -4.68 2.03 0.48
F -4.62 3.26 2.28
C -2.37 1.33 2.10
N -1.14 0.90 2.36
H 0.90 -1.09 2.18
H 2.35 -0.08 -0.16
H -0.83 -0.70 -1.92
H 0.40 0.57 -2.18
H 2.19 -1.02 -2.15
H 1.78 -2.40 -4.09
H 0.26 -3.02 -3.40
H 1.77 -4.51 -2.01
H 3.05 -3.25 -2.09
H 0.48 3.42 0.85
H -3.97 3.90 0.50
H -3.20 0.73 2.46

## O=S(=O)(N[C@@H]1OC[C@@H]2CC[C@]2(Cl)O1)c1cnc(C(F)F)cn1, C11H12ClF2N3O4S

Harmonic vibrations (cm^-1): 6, 15, 24, 49, 60, 70, 110, 132, 141, 160, 200, 208, 215, 251, 276, 280, 309, 354, 368, 382, 406, 409, 426, 439, 456, 492, 540, 543, 556, 584, 598, 615, 628, 653, 700, 751, 761, 793, 806, 872, 888, 893, 928, 945, 971, 973, 992, 1001, 1035, 1037, 1043, 1073, 1102, 1131, 1136, 1148, 1152, 1160, 1184, 1202, 1211, 1230, 1249, 1256, 1258, 1264, 1278, 1308, 1318, 1343, 1363, 1374, 1382, 1383, 1407, 1408, 1433, 1477, 1492, 1499, 1499, 1509, 1593, 1615, 3018, 3064, 3090, 3094, 3105, 3121, 3133, 3152, 3166, 3200, 3219, 3596
Zero-point energy: 644 kJ/mol
Entropy at 298.15 K (vibrations below 60 cm^-1 counted as 60): 604.3 J/(mol K)
Rotational constants (GHz): 0.331, 0.180, 0.131

34
O=S(=O)(N[C@@H]1OC[C@@H]2CC[C@]2(Cl)O1)c1cnc(C(F)F)cn1
O 2.33 -3.02 -1.35
S 2.04 -2.03 -0.37
O 2.75 -1.92 0.86
N 0.47 -2.20 -0.00
C -0.18 -1.42 1.00
O -0.94 -2.28 1.78
C -1.52 -1.57 2.87
C -2.34 -0.40 2.37
C -3.59 -0.62 1.48
C -3.12 0.58 0.61
C -1.72 0.35 1.18
Cl -0.74 1.80 1.59
O -1.01 -0.49 0.32
C 2.17 -0.45 -1.18
C 2.58 -0.36 -2.50
N 2.66 0.84 -3.10
C 2.31 1.89 -2.37
C 2.38 3.22 -3.04
F 1.13 3.73 -3.19
F 3.07 4.10 -2.27
C 1.90 1.78 -1.04
N 1.83 0.60 -0.44
H -0.11 -2.53 -0.76
H 0.57 -0.89 1.60
H -0.73 -1.22 3.53
H -2.13 -2.29 3.41
H -2.55 0.29 3.18
H -3.53 -1.56 0.93
H -4.55 -0.52 1.97
H -3.19 0.51 -0.47
H -3.53 1.52 0.96
H 2.84 -1.24 -3.07
H 2.85 3.16 -4.02
H 1.61 2.65 -0.46

## O=S(=O)(N[C@@H]1OC[C@H]2CC[C@]2(Cl)O1)c1cnc(C(F)F)cn1, C11H12ClF2N3O4S

Harmonic vibrations (cm^-1): 8, 17, 20, 44, 65, 68, 111, 145, 170, 183, 206, 215, 231, 273, 283, 301, 324, 350, 382, 394, 406, 423, 431, 452, 481, 492, 531, 555, 581, 582, 600, 612, 619, 637, 670, 718, 752, 806, 808, 842, 876, 899, 907, 913, 944, 967, 969, 996, 1029, 1045, 1087, 1098, 1107, 1121, 1130, 1137, 1157, 1189, 1199, 1203, 1219, 1230, 1232, 1236, 1259, 1274, 1287, 1308, 1311, 1352, 1364, 1370, 1382, 1397, 1407, 1427, 1439, 1483, 1484, 1502, 1505, 1517, 1592, 1618, 3042, 3069, 3085, 3105, 3110, 3135, 3148, 3164, 3173, 3200, 3222, 3564
Zero-point energy: 646 kJ/mol
Entropy at 298.15 K (vibrations below 60 cm^-1 counted as 60): 597.2 J/(mol K)
Rotational constants (GHz): 0.324, 0.182, 0.137

34
O=S(=O)(N[C@@H]1OC[C@H]2CC[C@]2(Cl)O1)c1cnc(C(F)F)cn1
O 3.37 -0.91 -0.45
S 2.98 -0.10 0.66
O 3.90 0.34 1.65
N 2.27 1.24 0.06
C 1.38 1.12 -1.04
O 1.17 2.42 -1.50
C 0.25 2.56 -2.61
C -1.02 1.98 -2.06
C -2.41 1.50 -2.54
C -2.29 0.39 -1.44
C -0.78 0.56 -1.58
Cl -0.26 -0.53 -2.96
O 0.16 0.48 -0.57
C 1.67 -0.98 1.49
C 1.36 -2.28 1.15
N 0.37 -2.93 1.76
C -0.28 -2.25 2.70
C -1.42 -2.96 3.37
F -1.31 -2.85 4.72
F -2.60 -2.36 3.02
C 0.04 -0.93 3.04
N 1.03 -0.29 2.43
H 1.99 1.90 0.77
H 1.81 0.48 -1.80
H 0.22 3.62 -2.82
H 0.62 2.02 -3.48
H -1.21 2.53 -1.13
H -2.40 1.08 -3.54
H -3.22 2.21 -2.44
H -2.70 -0.59 -1.64
H -2.63 0.76 -0.47
H 1.90 -2.80 0.37
H -1.46 -4.01 3.09
H -0.50 -0.40 3.81

## O=S(=O)(N[C@@H]1OC[C@@H]2CCC[C@H]21)[C@H]1CC[C@H]1CCO, C13H23NO4S

Harmonic vibrations (cm^-1): 24, 32, 39, 55, 76, 97, 101, 120, 137, 144, 158, 195, 199, 224, 270, 283, 287, 344, 346, 396, 434, 448, 455, 507, 520, 535, 567, 596, 598, 626, 689, 703, 731, 753, 766, 854, 862, 884, 897, 911, 912, 939, 940, 954, 967, 970, 993, 998, 1011, 1030, 1040, 1074, 1081, 1097, 1104, 1122, 1149, 1153, 1161, 1176, 1182, 1190, 1197, 1208, 1222, 1232, 1239, 1252, 1265, 1272, 1273, 1274, 1292, 1302, 1313, 1325, 1328, 1333, 1336, 1349, 1357, 1372, 1382, 1391, 1414, 1419, 1420, 1428, 1475, 1484, 1486, 1494, 1502, 1505, 1517, 1521, 1532, 2983, 3007, 3023, 3028, 3035, 3049, 3058, 3068, 3071, 3073, 3074, 3076, 3085, 3097, 3103, 3109, 3116, 3118, 3126, 3128, 3141, 3569, 3840
Zero-point energy: 956 kJ/mol
Entropy at 298.15 K (vibrations below 60 cm^-1 counted as 60): 593.8 J/(mol K)
Rotational constants (GHz): 0.917, 0.154, 0.147

42
O=S(=O)(N[C@@H]1OC[C@@H]2CCC[C@H]21)[C@H]1CC[C@H]1CCO
O -0.26 -2.24 -1.64
S -0.46 -1.40 -0.50
O -0.94 -1.93 0.73
N 1.02 -0.75 -0.19
C 1.18 0.15 0.92
O 0.71 1.48 0.58
C 1.65 2.48 1.03
C 2.53 1.73 2.00
C 3.98 2.01 2.35
C 4.49 0.60 2.79
C 3.45 -0.44 2.27
C 2.62 0.39 1.30
C -1.50 -0.05 -0.96
C -1.15 0.55 -2.33
C -2.33 -0.22 -2.96
C -2.89 -0.47 -1.54
C -3.50 -1.82 -1.24
C -4.84 -1.98 -1.93
O -5.81 -1.03 -1.49
H 1.51 -0.50 -1.03
H 0.59 -0.24 1.74
H 1.08 3.30 1.46
H 2.23 2.86 0.18
H 1.96 1.58 2.93
H 4.11 2.76 3.12
H 4.52 2.34 1.46
H 4.57 0.54 3.88
H 5.48 0.40 2.39
H 3.92 -1.31 1.81
H 2.82 -0.80 3.08
H 3.19 0.54 0.38
H -1.50 0.61 -0.10
H -1.30 1.63 -2.32
H -0.16 0.34 -2.73
H -2.97 0.33 -3.65
H -2.00 -1.15 -3.42
H -3.60 0.31 -1.27
H -3.63 -1.95 -0.16
H -2.84 -2.62 -1.57
H -5.22 -3.00 -1.80
H -4.74 -1.81 -3.00
H -6.00 -1.21 -0.57